Computed enthalpies of homolysis of Cc1nnon1 (gas phase, 298.15 K, machine-learned potential, ±1.8 kJ/mol):

{"bond": "C-C", "radicals_formed": "[CH3] (methyl radical) + [c]1nnon1", "enthalpy_of_homolysis_kj_per_mol": 493}
{"bond": "C-H", "radicals_formed": "[CH2]c1nnon1 + [H] (hydrogen atom)", "enthalpy_of_homolysis_kj_per_mol": 394}